**Heats of reaction (calculated, isolated molecules, 298.15 K, ±0.4 to 1 kcal/mol)**

{"reaction": "C#CCCC(=S)c1ccc(N)cc1 + ClCl (chlorine) ⇌ C#CCC(Cl)C(=S)c1ccc(N)cc1 + Cl (hydrogen chloride)", "type": "chlorination of a saturated carbon", "heat_of_reaction_kcal_per_mol": -27.7, "delta_g_kcal_per_mol": -26.7}
{"reaction": "C#CCCC(=S)c1ccc(N)cc1 + ClCl (chlorine) ⇌ C#CC(Cl)CC(=S)c1ccc(N)cc1 + Cl (hydrogen chloride)", "type": "chlorination of a saturated carbon", "heat_of_reaction_kcal_per_mol": -26.6, "delta_g_kcal_per_mol": -25.7}
{"reaction": "C#CCCC(=S)c1ccc(N)cc1 + ClCl (chlorine) ⇌ C#CCCC(=S)c1ccc(N)c(Cl)c1 + Cl (hydrogen chloride)", "type": "chlorination of the aromatic ring", "heat_of_reaction_kcal_per_mol": -30.1, "delta_g_kcal_per_mol": -29.2}
{"reaction": "C#CCCC(=S)c1ccc(N)cc1 + O[N+](=O)[O-] (nitric acid) ⇌ C#CCCC(=S)c1ccc(N)c([N+](=O)[O-])c1 + O (water)", "type": "nitration of the aromatic ring with nitric acid", "heat_of_reaction_kcal_per_mol": -32.0, "delta_g_kcal_per_mol": -30.1}
{"reaction": "N#CCCBr + N (ammonia) ⇌ N#CCCN + Br (hydrogen bromide)", "type": "exchange of bromine for amino", "heat_of_reaction_kcal_per_mol": 2.8, "delta_g_kcal_per_mol": 3.5}
{"reaction": "N#CCCBr + ClCl (chlorine) ⇌ N#CC(Cl)CBr + Cl (hydrogen chloride)", "type": "chlorination of a saturated carbon", "heat_of_reaction_kcal_per_mol": -22.8, "delta_g_kcal_per_mol": -22.2}
{"reaction": "N#CCCBr + C (methane) ⇌ C#N (hydrogen cyanide) + CCCBr", "type": "exchange of groups with methane", "heat_of_reaction_kcal_per_mol": 7.4, "delta_g_kcal_per_mol": 7.2}
{"reaction": "N#CCCBr ⇌ C=CC#N (acrylonitrile) + Br (hydrogen bromide)", "type": "loss of hydrogen bromide", "heat_of_reaction_kcal_per_mol": 15.6, "delta_g_kcal_per_mol": 5.4}
{"reaction": "C=Cc1csc(C(C)=O)n1 + ClCl (chlorine) ⇌ C=Cc1nc(C(C)=O)sc1Cl + Cl (hydrogen chloride)", "type": "chlorination of the aromatic ring", "heat_of_reaction_kcal_per_mol": -25.0, "delta_g_kcal_per_mol": -24.6}
{"reaction": "C=Cc1csc(C(C)=O)n1 + Cl (hydrogen chloride) ⇌ CC(=O)c1nc(CCCl)cs1", "type": "addition of hydrogen chloride to the C=C bond", "heat_of_reaction_kcal_per_mol": -12.8, "delta_g_kcal_per_mol": -2.1}
{"reaction": "C=Cc1csc(C(C)=O)n1 + Br (hydrogen bromide) ⇌ CC(=O)c1nc(CCBr)cs1", "type": "addition of hydrogen bromide to the C=C bond", "heat_of_reaction_kcal_per_mol": -15.0, "delta_g_kcal_per_mol": -4.2}
{"reaction": "C=Cc1csc(C(C)=O)n1 + C=CC=C (1,3-butadiene) ⇌ CC(=O)c1nc(C2CC=CCC2)cs1", "type": "Diels-Alder reaction with 1,3-butadiene", "heat_of_reaction_kcal_per_mol": -37.9, "delta_g_kcal_per_mol": -23.3}
{"reaction": "OCCC1CCC1C1CO1 + O (water) ⇌ OCCC1CCC1C(O)CO", "type": "opening of the epoxide with water", "heat_of_reaction_kcal_per_mol": -22.3, "delta_g_kcal_per_mol": -11.6}
{"reaction": "OCCC1CCC1C1CO1 ⇌ C=CC1CCC1C1CO1 + O (water)", "type": "loss of water", "heat_of_reaction_kcal_per_mol": 10.3, "delta_g_kcal_per_mol": -1.5}
{"reaction": "OCCC1CCC1C1CO1 + ClCl (chlorine) ⇌ OCCC1CCC1(Cl)C1CO1 + Cl (hydrogen chloride)", "type": "chlorination of a saturated carbon", "heat_of_reaction_kcal_per_mol": -31.0, "delta_g_kcal_per_mol": -30.0}
{"reaction": "OCCC1CCC1C1CO1 + [H][H] (hydrogen) ⇌ CCC(CCO)CC1CO1", "type": "opening of the four-membered ring with hydrogen", "heat_of_reaction_kcal_per_mol": -28.1, "delta_g_kcal_per_mol": -21.4}
{"reaction": "COC(F)Cc1ccc(C)cc1 + C (methane) ⇌ COC(C)F + Cc1ccc(C)cc1", "type": "exchange of groups with methane", "heat_of_reaction_kcal_per_mol": 2.4, "delta_g_kcal_per_mol": 0.0}
{"reaction": "COC(F)Cc1ccc(C)cc1 + ClCl (chlorine) ⇌ COC(F)C(Cl)c1ccc(C)cc1 + Cl (hydrogen chloride)", "type": "chlorination of a saturated carbon", "heat_of_reaction_kcal_per_mol": -26.6, "delta_g_kcal_per_mol": -25.9}
{"reaction": "COC(F)Cc1ccc(C)cc1 + ClCl (chlorine) ⇌ COC(F)Cc1ccc(C)cc1Cl + Cl (hydrogen chloride)", "type": "chlorination of the aromatic ring", "heat_of_reaction_kcal_per_mol": -30.1, "delta_g_kcal_per_mol": -29.3}
{"reaction": "COC(F)Cc1ccc(C)cc1 + ClCl (chlorine) ⇌ COC(F)Cc1ccc(CCl)cc1 + Cl (hydrogen chloride)", "type": "chlorination of a saturated carbon", "heat_of_reaction_kcal_per_mol": -27.4, "delta_g_kcal_per_mol": -26.2}
{"reaction": "CC(C)(CN)Cc1ccccc1 + ClCl (chlorine) ⇌ CC(C)(Cc1ccccc1)C(N)Cl + Cl (hydrogen chloride)", "type": "chlorination of a saturated carbon", "heat_of_reaction_kcal_per_mol": -35.2, "delta_g_kcal_per_mol": -34.2}
{"reaction": "CC(C)(CN)Cc1ccccc1 + C (methane) ⇌ CC(C)(C)CN + Cc1ccccc1 (toluene)", "type": "exchange of groups with methane", "heat_of_reaction_kcal_per_mol": 3.6, "delta_g_kcal_per_mol": 0.1}
{"reaction": "CC(C)(CN)Cc1ccccc1 + ClCl (chlorine) ⇌ CC(C)(CN)Cc1ccc(Cl)cc1 + Cl (hydrogen chloride)", "type": "chlorination of the aromatic ring", "heat_of_reaction_kcal_per_mol": -29.8, "delta_g_kcal_per_mol": -29.3}
{"reaction": "CC(C)(CN)Cc1ccccc1 + C (methane) ⇌ CC(C)CN + CCc1ccccc1 (ethylbenzene)", "type": "exchange of groups with methane", "heat_of_reaction_kcal_per_mol": 6.2, "delta_g_kcal_per_mol": 2.7}
{"reaction": "CSC(O)C(=O)OCc1ccccc1 + ClCl (chlorine) ⇌ O=C(OCc1ccccc1)C(O)SCCl + Cl (hydrogen chloride)", "type": "chlorination of a saturated carbon", "heat_of_reaction_kcal_per_mol": -26.9, "delta_g_kcal_per_mol": -25.4}
{"reaction": "CSC(O)C(=O)OCc1ccccc1 + O[N+](=O)[O-] (nitric acid) ⇌ CSC(O)C(=O)OCc1ccc([N+](=O)[O-])cc1 + O (water)", "type": "nitration of the aromatic ring with nitric acid", "heat_of_reaction_kcal_per_mol": -30.1, "delta_g_kcal_per_mol": -28.5}
{"reaction": "CSC(O)C(=O)OCc1ccccc1 + OO (hydrogen peroxide) ⇌ CS(=O)C(O)C(=O)OCc1ccccc1 + O (water)", "type": "oxidation of the sulfur atom with hydrogen peroxide", "heat_of_reaction_kcal_per_mol": -52.0, "delta_g_kcal_per_mol": -49.8}
{"reaction": "CSC(O)C(=O)OCc1ccccc1 + ClCl (chlorine) ⇌ CSC(O)C(=O)OC(Cl)c1ccccc1 + Cl (hydrogen chloride)", "type": "chlorination of a saturated carbon", "heat_of_reaction_kcal_per_mol": -29.6, "delta_g_kcal_per_mol": -28.8}
{"reaction": "CC#Cc1cccc(Cc2ccncc2)c1 + O[N+](=O)[O-] (nitric acid) ⇌ CC#Cc1cc(Cc2ccncc2)cc([N+](=O)[O-])c1 + O (water)", "type": "nitration of the aromatic ring with nitric acid", "heat_of_reaction_kcal_per_mol": -30.0, "delta_g_kcal_per_mol": -28.3}
{"reaction": "CC#Cc1cccc(Cc2ccncc2)c1 + C (methane) ⇌ C#Cc1cccc(Cc2ccncc2)c1 + CC (ethane)", "type": "exchange of groups with methane", "heat_of_reaction_kcal_per_mol": 7.3, "delta_g_kcal_per_mol": 7.5}
{"reaction": "CC#Cc1cccc(Cc2ccncc2)c1 + ClCl (chlorine) ⇌ CC#Cc1cc(Cc2ccncc2)ccc1Cl + Cl (hydrogen chloride)", "type": "chlorination of the aromatic ring", "heat_of_reaction_kcal_per_mol": -28.6, "delta_g_kcal_per_mol": -28.0}
{"reaction": "CC#Cc1cccc(Cc2ccncc2)c1 + ClCl (chlorine) ⇌ CC#Cc1cccc(C(Cl)c2ccncc2)c1 + Cl (hydrogen chloride)", "type": "chlorination of a saturated carbon", "heat_of_reaction_kcal_per_mol": -27.3, "delta_g_kcal_per_mol": -26.4}
{"reaction": "CS(=O)(=O)C1CCC(Br)C(C(=O)O)C1 ⇌ CS(=O)(=O)C1CCC=C(C(=O)O)C1 + Br (hydrogen bromide)", "type": "loss of hydrogen bromide", "heat_of_reaction_kcal_per_mol": 14.1, "delta_g_kcal_per_mol": 2.4}
{"reaction": "CS(=O)(=O)C1CCC(Br)C(C(=O)O)C1 + ClCl (chlorine) ⇌ O=C(O)C1CC(S(=O)(=O)CCl)CCC1Br + Cl (hydrogen chloride)", "type": "chlorination of a saturated carbon", "heat_of_reaction_kcal_per_mol": -22.2, "delta_g_kcal_per_mol": -21.8}
{"reaction": "CS(=O)(=O)C1CCC(Br)C(C(=O)O)C1 + N (ammonia) ⇌ CS(=O)(=O)C1CCC(N)C(C(=O)O)C1 + Br (hydrogen bromide)", "type": "exchange of bromine for amino", "heat_of_reaction_kcal_per_mol": 3.1, "delta_g_kcal_per_mol": 3.8}
{"reaction": "CS(=O)(=O)C1CCC(Br)C(C(=O)O)C1 ⇌ CS(=O)(=O)C1CCC(Br)CC1 + O=C=O (carbon dioxide)", "type": "loss of carbon dioxide", "heat_of_reaction_kcal_per_mol": -6.6, "delta_g_kcal_per_mol": -17.6}
{"reaction": "CC(=O)OC1NC1C(C)C + ClCl (chlorine) ⇌ CC(=O)OC1NC1(Cl)C(C)C + Cl (hydrogen chloride)", "type": "chlorination of a saturated carbon", "heat_of_reaction_kcal_per_mol": -30.1, "delta_g_kcal_per_mol": -29.1}
{"reaction": "CC(=O)OC1NC1C(C)C + C (methane) ⇌ CC (ethane) + CC(C)C1NC1OC=O", "type": "exchange of groups with methane", "heat_of_reaction_kcal_per_mol": 10.8, "delta_g_kcal_per_mol": 10.7}
{"reaction": "CC(=O)OC1NC1C(C)C + ClCl (chlorine) ⇌ CC(=O)OC1NC1C(C)(C)Cl + Cl (hydrogen chloride)", "type": "chlorination of a saturated carbon", "heat_of_reaction_kcal_per_mol": -32.4, "delta_g_kcal_per_mol": -31.3}
{"reaction": "CC(=O)OC1NC1C(C)C + O (water) ⇌ CC(=O)O (acetic acid) + CC(C)C1NC1O", "type": "hydrolysis of the C(=O)-O bond", "heat_of_reaction_kcal_per_mol": 1.4, "delta_g_kcal_per_mol": -0.1}
{"reaction": "O=[N+]([O-])c1cc(Cl)ccn1 + ClCl (chlorine) ⇌ O=[N+]([O-])c1cc(Cl)c(Cl)cn1 + Cl (hydrogen chloride)", "type": "chlorination of the aromatic ring", "heat_of_reaction_kcal_per_mol": -25.9, "delta_g_kcal_per_mol": -25.3}
{"reaction": "O=[N+]([O-])c1cc(Cl)ccn1 + O[N+](=O)[O-] (nitric acid) ⇌ O=[N+]([O-])c1cc(Cl)cc([N+](=O)[O-])n1 + O (water)", "type": "nitration of the aromatic ring with nitric acid", "heat_of_reaction_kcal_per_mol": -24.3, "delta_g_kcal_per_mol": -22.5}
{"reaction": "O=[N+]([O-])c1cc(Cl)ccn1 + 3 [H][H] (hydrogen) ⇌ Nc1cc(Cl)ccn1 + 2 O (water)", "type": "reduction of the nitro group with hydrogen", "heat_of_reaction_kcal_per_mol": -119.3, "delta_g_kcal_per_mol": -116.0}
{"reaction": "O=[N+]([O-])c1cc(Cl)ccn1 + O[N+](=O)[O-] (nitric acid) ⇌ O=[N+]([O-])c1nccc(Cl)c1[N+](=O)[O-] + O (water)", "type": "nitration of the aromatic ring with nitric acid", "heat_of_reaction_kcal_per_mol": -14.7, "delta_g_kcal_per_mol": -13.4}
{"reaction": "COC(=O)Cc1ccc(OC)cc1 + C (methane) ⇌ CCc1ccc(OC)cc1 + COC=O (methyl formate)", "type": "exchange of groups with methane", "heat_of_reaction_kcal_per_mol": 8.8, "delta_g_kcal_per_mol": 6.4}
{"reaction": "COC(=O)Cc1ccc(OC)cc1 + O[N+](=O)[O-] (nitric acid) ⇌ COC(=O)Cc1ccc(OC)cc1[N+](=O)[O-] + O (water)", "type": "nitration of the aromatic ring with nitric acid", "heat_of_reaction_kcal_per_mol": -29.8, "delta_g_kcal_per_mol": -27.6}
{"reaction": "COC(=O)Cc1ccc(OC)cc1 + O (water) ⇌ CO (methanol) + COc1ccc(CC(=O)O)cc1", "type": "hydrolysis of the C(=O)-O bond", "heat_of_reaction_kcal_per_mol": 5.1, "delta_g_kcal_per_mol": 3.7}
{"reaction": "COC(=O)Cc1ccc(OC)cc1 + ClCl (chlorine) ⇌ COC(=O)C(Cl)c1ccc(OC)cc1 + Cl (hydrogen chloride)", "type": "chlorination of a saturated carbon", "heat_of_reaction_kcal_per_mol": -25.8, "delta_g_kcal_per_mol": -25.1}